Enthalpies of homolysis of CCC1CC(=O)N(C(=O)OC)C1 (computed, isolated molecules, 298.15 K, machine-learned potential, ±2 kJ/mol)

bond: radicals formed; enthalpy of homolysis (kJ/mol)
C-O: CCC1CC(=O)N(C([O])=O)C1 + [CH3]; 362.6
C-C: [CH2]C + COC(=O)N1C[CH]CC1=O; 366.3
C-C: [CH3] + [CH2]C1CC(=O)N(C(=O)OC)C1; 376.5
C-H: CCC1[CH]N(C(=O)OC)C(=O)C1 + [H]; 399.1
C-H: CCC1[CH]C(=O)N(C(=O)OC)C1 + [H]; 404.2
C-H: CC[C]1CC(=O)N(C(=O)OC)C1 + [H]; 405.0
C-O: CCC1CC(=O)N([C]=O)C1 + C[O]; 411.2
C-H: C[CH]C1CC(=O)N(C(=O)OC)C1 + [H]; 415.4
C-H: [CH2]OC(=O)N1CC(CC)CC1=O + [H]; 417.3
C-N: CCC1C[N]C(=O)C1 + CO[C]=O; 424.3
C-H: [CH2]CC1CC(=O)N(C(=O)OC)C1 + [H]; 425.8